## Reaction enthalpies from bond strengths, calculated (gas phase, 298.15 K, bond dissociation enthalpies in kcal/mol, ±0.5 kcal/mol)

C=Cc1cc(C(=O)O)no1 + hydrogen, [H][H] -> formic acid, O=CO + C=Cc1ccno1; broken C-C in C=Cc1cc(C(=O)O)no1 107.3, H-H in hydrogen, [H][H] 104.1; formed C-H in formic acid, O=CO 98.4, C-H in C=Cc1ccno1 117.0; ΔH 211.4 - 215.4 = -4.0 kcal/mol